## Vibrations of CO[C@H]([C@H](c1cnnnc1)C(C)(C)C)[C@@]1(OC)CCSCO[C@H]1F, C16H26FN3O3S, computed (gas phase, harmonic)

Vibrational wavenumbers, cm⁻¹: 26, 42, 67, 76, 79, 85, 100, 107, 126, 146, 159, 165, 168, 179, 197, 209, 232, 236, 238, 252, 258, 265, 283, 294, 306, 312, 314, 323, 333, 378, 378, 403, 406, 413, 442, 457, 490, 508, 556, 615, 637, 666, 675, 692, 719, 750, 763, 795, 809, 864, 883, 890, 912, 936, 946, 955, 957, 960, 962, 983, 990, 992, 1038, 1040, 1050, 1059, 1069, 1080, 1092, 1094, 1098, 1133, 1158, 1186, 1188, 1189, 1202, 1208, 1216, 1226, 1229, 1243, 1247, 1254, 1265, 1287, 1293, 1303, 1340, 1350, 1371, 1383, 1388, 1393, 1399, 1403, 1415, 1426, 1428, 1429, 1434, 1460, 1465, 1476, 1484, 1487, 1493, 1499, 1502, 1505, 1509, 1512, 1516, 1525, 1532, 1539, 1566, 1612, 3014, 3027, 3033, 3040, 3043, 3043, 3051, 3055, 3069, 3072, 3086, 3097, 3099, 3105, 3107, 3112, 3114, 3124, 3129, 3139, 3139, 3147, 3155, 3161, 3169, 3175
Zero-point energy: 263.3 kcal/mol
Entropy at 298.15 K (vibrations below 60 cm^-1 counted as 60): 688.7 J/(mol K)
Rotational constants (GHz): 0.316, 0.180, 0.145